Bond lengths and angles of C[C@@H](O)C(=O)OCS(C)(=O)=O, calculated (isolated molecules, atoms numbered as in the SMILES, hydrogens last):

bond,length (Å)
C1-C2,1.524
C2-O3,1.406
C2-C4,1.509
C4=O5,1.206
C4-O6,1.343
O6-C7,1.411
C7-S8,1.819
S8-C9,1.763
S8=O10,1.432
S8=O11,1.433
C1-H12,1.087
C1-H13,1.089
C1-H14,1.088
C2-H15,1.091
O3-H16,0.963
C7-H17,1.088
C7-H18,1.085
C9-H19,1.088
C9-H20,1.085
C9-H21,1.086

angle,value (degrees)
C1-C2-O3,111.9
C1-C2-C4,109.3
O3-C2-C4,109.4
C2-C4-O5,124.2
C2-C4-O6,112.2
O5-C4-O6,123.6
C4-O6-C7,115.6
O6-C7-S8,112.2
C7-S8-C9,105.3
C7-S8-O10,107.3
C7-S8-O11,105.4
C9-S8-O10,108.8
C9-S8-O11,107.7
O10-S8-O11,121.2